## Conformers (calculated, gas phase, atoms numbered as in the SMILES, hydrogens last, ±0.4 kJ/mol)

### CS[C@H]1C[C@@H](B(O)O)C[C@H]2CCN[C@@]21[Si](C)(C)CS

conformer: shape, ΔE (kJ/mol)
1: C1-S2-C3-C4 165°; C4-C5-B6-O7 -30°; C5-B6-O7-H27 -179°; C5-B6-O8-H28 179°; N13-C14-Si15-C16 86°; S2 on C3 equatorial; B6 on C5 equatorial; C11 on C10 equatorial; N13 on C14 equatorial; Si15 on C14 axial, 0.0
2: C1-S2-C3-C4 166°; C4-C5-B6-O7 -140°; C5-B6-O7-H27 -177°; C5-B6-O8-H28 177°; N13-C14-Si15-C16 -36°; S2 on C3 equatorial; B6 on C5 equatorial; C11 on C10 equatorial; N13 on C14 equatorial; Si15 on C14 axial, 3.6
3: C1-S2-C3-C4 61°; C4-C5-B6-O7 -30°; C5-B6-O7-H27 6°; C5-B6-O8-H28 -5°; N13-C14-Si15-C16 85°; S2 on C3 equatorial; B6 on C5 equatorial; C11 on C10 equatorial; N13 on C14 equatorial; Si15 on C14 axial, 5.9
4: C1-S2-C3-C4 61°; C4-C5-B6-O7 -132°; C5-B6-O7-H27 -177°; C5-B6-O8-H28 178°; N13-C14-Si15-C16 -154°; S2 on C3 equatorial; B6 on C5 equatorial; C11 on C10 equatorial; N13 on C14 equatorial; Si15 on C14 axial, 8.2

### CS[C@H]1C[C@H](C#Cc2nn(C)c3cc(/C=N/O)ccc23)[C@@H]1/C=N\O

1: C1-S2-C3-C4 -178°; C13-C14-C15-N16 180°; C15-N16-O17-H37 180°; C5-C21-C22-N23 149°; C22-N23-O24-H42 -176°, 0.0
2: C1-S2-C3-C4 -177°; C13-C14-C15-N16 -180°; C15-N16-O17-H37 -180°; C5-C21-C22-N23 149°; C22-N23-O24-H42 -177°, 0.2
3: C1-S2-C3-C4 -57°; C13-C14-C15-N16 -1°; C15-N16-O17-H37 180°; C5-C21-C22-N23 64°; C22-N23-O24-H42 -179°, 1.2
4: C1-S2-C3-C4 -177°; C13-C14-C15-N16 2°; C15-N16-O17-H37 -180°; C5-C21-C22-N23 148°; C22-N23-O24-H42 -177°, 1.2
5: C1-S2-C3-C4 -177°; C13-C14-C15-N16 1°; C15-N16-O17-H37 -180°; C5-C21-C22-N23 149°; C22-N23-O24-H42 -176°, 1.4

### CS[C@H]1C[C@H](C#Cc2nn(C)c3cc(/C=N\O)ccc23)[C@H]1/C=N\O

1: C1-S2-C3-C4 176°; C13-C14-C15-N16 2°; C15-N16-O17-H37 179°; C5-C21-C22-N23 -171°; C22-N23-O24-H42 177°, 0.0
2: C1-S2-C3-C4 72°; C13-C14-C15-N16 0°; C15-N16-O17-H37 -180°; C5-C21-C22-N23 179°; C22-N23-O24-H42 -179°, 4.0
3: C1-S2-C3-C4 177°; C13-C14-C15-N16 -178°; C15-N16-O17-H37 180°; C5-C21-C22-N23 -173°; C22-N23-O24-H42 177°, 4.1
4: C1-S2-C3-C4 177°; C13-C14-C15-N16 179°; C15-N16-O17-H37 180°; C5-C21-C22-N23 -174°; C22-N23-O24-H42 177°, 4.6
5: C1-S2-C3-C4 -177°; C13-C14-C15-N16 2°; C15-N16-O17-H37 180°; C5-C21-C22-N23 -74°; C22-N23-O24-H42 -179°, 5.3